# Conformers, calculated (isolated molecules, atoms numbered as in the SMILES, hydrogens last, ±0.1 kcal/mol)

## CO/C(Cc1ccc(Cl)cc1)=N\CC(N)=O

conformer	shape	ΔE (kcal/mol)
1	C1-O2-C3-C4 -8°; O2-C3-C4-C5 -73°; C3-C4-C5-C6 -40°; C3-N12-C13-C14 -179°; N12-C13-C14-N15 0°	0.00
2	C1-O2-C3-C4 0°; O2-C3-C4-C5 179°; C3-C4-C5-C6 -88°; C3-N12-C13-C14 -180°; N12-C13-C14-N15 0°	0.82

## C=C[C@]1(CC)O[C@](C)(O)C[C@H](N)[C@H]1OC

conformer	shape	ΔE (kcal/mol)
1	C1-C2-C3-C4 -100°; C2-C3-C4-C5 70°; O6-C7-O9-H27 58°; C10-C11-N12-H31 66°; C11-C13-O14-C15 -84°; C2 on C3 axial; C4 on C3 equatorial; C8 on C7 equatorial; O9 on C7 axial; N12 on C11 axial; O14 on C13 axial; hydrogen bond N12-H···O9 2.25 Å	0.00
2	C1-C2-C3-C4 -76°; C2-C3-C4-C5 -155°; O6-C7-O9-H27 -87°; C10-C11-N12-H31 78°; C11-C13-O14-C15 -89°; C2 on C3 axial; C4 on C3 equatorial; C8 on C7 equatorial; O9 on C7 axial; N12 on C11 axial; O14 on C13 axial; hydrogen bond O9-H···N12 1.89 Å	0.97
3	C1-C2-C3-C4 110°; C2-C3-C4-C5 178°; O6-C7-O9-H27 48°; C10-C11-N12-H31 -53°; C11-C13-O14-C15 -79°	1.87
4	C1-C2-C3-C4 -2°; C2-C3-C4-C5 -176°; O6-C7-O9-H27 57°; C10-C11-N12-H31 -172°; C11-C13-O14-C15 -151°	2.48

## C=C[C@]1(CC)O[C@](C)(O)C[C@@H](N)[C@H]1OC

conformer	shape	ΔE (kcal/mol)
1	C1-C2-C3-C4 -102°; C2-C3-C4-C5 -57°; O6-C7-O9-H27 -68°; C10-C11-N12-H31 55°; C11-C13-O14-C15 -124°; C2 on C3 axial; C4 on C3 equatorial; C8 on C7 equatorial; O9 on C7 axial; N12 on C11 equatorial; O14 on C13 axial	0.00
2	C1-C2-C3-C4 -102°; C2-C3-C4-C5 55°; O6-C7-O9-H27 61°; C10-C11-N12-H31 69°; C11-C13-O14-C15 -127°; C2 on C3 axial; C4 on C3 equatorial; C8 on C7 equatorial; O9 on C7 axial; N12 on C11 equatorial; O14 on C13 axial	0.41
3	C1-C2-C3-C4 -99°; C2-C3-C4-C5 -57°; O6-C7-O9-H27 -74°; C10-C11-N12-H31 68°; C11-C13-O14-C15 -126°; C2 on C3 axial; C4 on C3 equatorial; C8 on C7 equatorial; O9 on C7 axial; N12 on C11 equatorial; O14 on C13 axial	0.86
4	C1-C2-C3-C4 85°; C2-C3-C4-C5 49°; O6-C7-O9-H27 -51°; C10-C11-N12-H31 55°; C11-C13-O14-C15 -126°; C2 on C3 axial; C4 on C3 equatorial; C8 on C7 equatorial; O9 on C7 axial; N12 on C11 equatorial; O14 on C13 axial	0.87
5	C1-C2-C3-C4 -96°; C2-C3-C4-C5 -160°; O6-C7-O9-H27 62°; C10-C11-N12-H31 -173°; C11-C13-O14-C15 -128°; C2 on C3 axial; C4 on C3 equatorial; C8 on C7 equatorial; O9 on C7 axial; N12 on C11 equatorial; O14 on C13 axial	1.80

## N[C@](O)(Cc1ccc(Cl)cc1)c1cccs1

conformer	shape	ΔE (kcal/mol)
1	H17-N1-C2-O3 -64°; N1-C2-O3-H19 75°; N1-C2-C4-C5 -173°; C2-C4-C5-C6 -82°; N1-C2-C12-C13 -152°	0.00
2	H17-N1-C2-O3 57°; N1-C2-O3-H19 -167°; N1-C2-C4-C5 176°; C2-C4-C5-C6 -94°; N1-C2-C12-C13 -136°	0.06
3	H17-N1-C2-O3 -64°; N1-C2-O3-H19 65°; N1-C2-C4-C5 56°; C2-C4-C5-C6 -97°; N1-C2-C12-C13 -151°	0.23
4	H17-N1-C2-O3 65°; N1-C2-O3-H19 -68°; N1-C2-C4-C5 63°; C2-C4-C5-C6 -90°; N1-C2-C12-C13 -148°	0.60

## O/N=C(/c1cnn(C(F)(F)F)c1)C(F)F

conformer	shape	ΔE (kcal/mol)
1	H16-O1-N2-C3 180°; N2-C3-C4-C5 1°; N6-N7-C8-F9 -62°; N2-C3-C13-F14 -123°	0.00
2	H16-O1-N2-C3 -180°; N2-C3-C4-C5 -178°; N6-N7-C8-F9 -179°; N2-C3-C13-F14 -123°	0.78
3	H16-O1-N2-C3 180°; N2-C3-C4-C5 0°; N6-N7-C8-F9 176°; N2-C3-C13-F14 -60°	4.82

## O/N=C(\c1cnn(C(F)(F)F)c1)C(F)F

conformer	shape	ΔE (kcal/mol)
1	H16-O1-N2-C3 180°; N2-C3-C4-C5 -180°; N6-N7-C8-F9 -60°; N2-C3-C13-F14 -121°	0.00
2	H16-O1-N2-C3 180°; N2-C3-C4-C5 1°; N6-N7-C8-F9 56°; N2-C3-C13-F14 -121°	0.46
3	H16-O1-N2-C3 -179°; N2-C3-C4-C5 -11°; N6-N7-C8-F9 -62°; N2-C3-C13-F14 -123°	4.33